Calculated electron affinities of radicals (isolated molecules, 298.15 K, machine-learned potential, ±2 kJ/mol)

radical,anion,electron affinity (kJ/mol)
[C]#CC1CCCC(C(=O)OC)N1,[C-]#CC1CCCC(C(=O)OC)N1,313
C#CC1CCCC(C(=O)OC)[N]1,C#CC1CCCC(C(=O)OC)[N-]1,142